Relaxed molecules, calculated positions (Å). Atoms in the order of the SMILES, hydrogens last

# COC(=O)C(=O)/C=C/[C@H](O)C1CC1

Bonds of each atom but hydrogen, with their lengths:
C1: O2 1.434, H14 1.087, H15 1.083, H16 1.087
O2: C1 1.434, C3 1.326
C3: O2 1.326, O4 1.206, C5 1.537
O4: C3 1.206
C5: C3 1.537, O6 1.210, C7 1.475
O6: C5 1.210
C7: C5 1.475, C8 1.336, H17 1.079
C8: C7 1.336, C9 1.491, H18 1.085
C9: C8 1.491, O10 1.415, C11 1.507, H19 1.100
O10: C9 1.415, H20 0.960
C11: C9 1.507, C12 1.505, C13 1.498, H21 1.082
C12: C11 1.505, C13 1.505, H22 1.079, H23 1.081
C13: C11 1.498, C12 1.505, H24 1.078, H25 1.081

Angles: C1–O2–C3 114°, O2–C3–O4 125°, O2–C3–C5 112°, O4–C3–C5 123°, C3–C5–O6 120°, C3–C5–C7 115°, O6–C5–C7 125°, C5–C7–C8 119°, C7–C8–C9 125°, C8–C9–O10 109°, C8–C9–C11 111°, O10–C9–C11 112°, C9–C11–C12 118°, C9–C11–C13 119°, C12–C11–C13 60°, C11–C12–C13 60°, C11–C13–C12 60°

C9 [C@H]: H19, O10, C11 anticlockwise seen from C8
C7=C8 E: C5 and C9 on opposite sides

25
COC(=O)C(=O)/C=C/[C@H](O)C1CC1
C 3.483 -0.243 4.267
O 2.871 0.440 3.164
C 1.866 -0.220 2.606
O 1.464 -1.301 2.960
C 1.249 0.558 1.433
O 1.679 1.648 1.132
C 0.134 -0.127 0.752
C -0.498 0.490 -0.250
C -1.626 -0.089 -1.034
O -1.942 -1.367 -0.515
C -1.283 -0.151 -2.500
C -2.415 -0.182 -3.492
C -1.556 1.046 -3.359
H 3.887 -1.197 3.939
H 4.272 0.415 4.611
H 2.751 -0.415 5.052
H -0.149 -1.113 1.085
H -0.177 1.485 -0.541
H -2.488 0.586 -0.925
H -2.539 -1.787 -1.138
H -0.405 -0.739 -2.731
H -2.300 -0.788 -4.377
H -3.422 -0.128 -3.102
H -0.861 1.268 -4.152
H -1.995 1.912 -2.884

# C=C[C@H](OC/C=C\Br)OC(F)(F)F

Bonds of each atom but hydrogen, with their lengths:
C1: C2 1.329, H14 1.082, H15 1.080
C2: C1 1.329, C3 1.489, H16 1.082
C3: C2 1.489, O4 1.379, O9 1.456, H17 1.093
O4: C3 1.379, C5 1.427
C5: O4 1.427, C6 1.495, H18 1.090, H19 1.088
C6: C5 1.495, C7 1.329, H20 1.086
C7: C6 1.329, Br8 1.882, H21 1.079
Br8: C7 1.882
O9: C3 1.456, C10 1.337
C10: O9 1.337, F11 1.321, F12 1.338, F13 1.341
F11: C10 1.321
F12: C10 1.338
F13: C10 1.341

Angles: C1–C2–C3 122°, C2–C3–O4 108°, C2–C3–O9 109°, O4–C3–O9 107°, C3–O4–C5 114°, O4–C5–C6 111°, C5–C6–C7 127°, C6–C7–Br8 124°, C3–O9–C10 116°, O9–C10–F11 109°, O9–C10–F12 113°, O9–C10–F13 112°, F11–C10–F12 108°, F11–C10–F13 108°, F12–C10–F13 106°

C3 [C@H]: H17, O4, O9 anticlockwise seen from C2
C6=C7 Z: C5 and Br8 on the same side

21
C=C[C@H](OC/C=C\Br)OC(F)(F)F
C -1.270 2.034 -1.928
C -1.006 0.732 -1.935
C -0.439 0.026 -0.753
O 0.677 -0.674 -1.162
C 1.457 -1.209 -0.093
C 2.202 -0.127 0.621
C 2.446 -0.057 1.926
Br 1.882 -1.348 3.174
O -1.403 -0.953 -0.270
C -2.063 -0.623 0.845
F -2.925 -1.584 1.124
F -2.736 0.528 0.731
F -1.246 -0.478 1.899
H -1.088 2.639 -1.049
H -1.680 2.528 -2.796
H -1.188 0.111 -2.802
H -0.216 0.713 0.067
H 0.831 -1.779 0.593
H 2.152 -1.894 -0.574
H 2.603 0.668 0.000
H 3.012 0.742 2.379

# O=C/C=C/c1cccc([N+](=O)[O-])c1

Bonds of each atom but hydrogen, with their lengths:
O1: C2 1.211
C2: O1 1.211, C3 1.465, H14 1.105
C3: C2 1.465, C4 1.342, H15 1.082
C4: C3 1.342, C5 1.463, H16 1.086
C5: C4 1.463, C6 1.401, C13 1.395
C6: C5 1.401, C7 1.386, H17 1.080
C7: C6 1.386, C8 1.391, H18 1.081
C8: C7 1.391, C9 1.384, H19 1.078
C9: C8 1.384, N10 1.470, C13 1.385
N10: C9 1.470, O11 1.222, O12 1.221
O11: N10 1.222
O12: N10 1.221
C13: C5 1.395, C9 1.385, H20 1.080

Angles: O1–C2–C3 124°, C2–C3–C4 120°, C3–C4–C5 127°, C4–C5–C6 123°, C4–C5–C13 118°, C6–C5–C13 119°, C5–C6–C7 121°, C6–C7–C8 121°, C7–C8–C9 118°, C8–C9–N10 119°, C8–C9–C13 123°, N10–C9–C13 119°, C9–N10–O11 118°, C9–N10–O12 118°, O11–N10–O12 125°, C5–C13–C9 119°

C3=C4 E: C2 and C5 on opposite sides

20
O=C/C=C/c1cccc([N+](=O)[O-])c1
O -1.993 -4.340 -1.805
C -2.074 -3.202 -1.400
C -0.921 -2.403 -0.976
C -1.102 -1.145 -0.546
C -0.069 -0.213 -0.093
C 1.294 -0.537 -0.082
C 2.239 0.378 0.356
C 1.852 1.639 0.797
C 0.503 1.947 0.780
N 0.072 3.274 1.242
O -1.125 3.520 1.215
O 0.936 4.048 1.622
C -0.461 1.052 0.346
H -3.052 -2.693 -1.327
H 0.047 -2.882 -1.034
H -2.117 -0.760 -0.526
H 1.618 -1.510 -0.422
H 3.286 0.111 0.356
H 2.565 2.370 1.142
H -1.500 1.346 0.356

# O=[N+]([O-])[C@H]1CN([N+](=O)[O-])CCO1

Bonds of each atom but hydrogen, with their lengths:
O1: N2 1.212
N2: O1 1.212, O3 1.222, C4 1.507
O3: N2 1.222
C4: N2 1.507, C5 1.521, O12 1.383, H13 1.091
C5: C4 1.521, N6 1.458, H14 1.084, H15 1.094
N6: C5 1.458, N7 1.402, C10 1.460
N7: N6 1.402, O8 1.216, O9 1.218
O8: N7 1.216
O9: N7 1.218
C10: N6 1.460, C11 1.513, H16 1.094, H17 1.085
C11: C10 1.513, O12 1.423, H18 1.094, H19 1.086
O12: C4 1.383, C11 1.423

Angles: O1–N2–O3 127°, O1–N2–C4 119°, O3–N2–C4 114°, N2–C4–C5 107°, N2–C4–O12 108°, C5–C4–O12 113°, C4–C5–N6 106°, C5–N6–N7 113°, C5–N6–C10 114°, N7–N6–C10 114°, N6–N7–O8 117°, N6–N7–O9 117°, O8–N7–O9 127°, N6–C10–C11 107°, C10–C11–O12 111°, C4–O12–C11 110°

19
O=[N+]([O-])[C@H]1CN([N+](=O)[O-])CCO1
O -2.149 1.414 -2.099
N -2.105 1.406 -0.888
O -3.033 1.617 -0.122
C -0.805 1.052 -0.212
C -0.910 -0.404 0.214
N 0.388 -0.762 0.773
N 0.405 -2.028 1.374
O 1.492 -2.558 1.497
O -0.663 -2.466 1.763
C 1.515 -0.515 -0.121
C 1.467 0.944 -0.520
O 0.218 1.272 -1.117
H -0.742 1.712 0.655
H -1.679 -0.518 0.970
H -1.152 -1.019 -0.658
H 1.453 -1.155 -1.006
H 2.438 -0.727 0.409
H 1.639 1.577 0.355
H 2.223 1.155 -1.270

# C=C[C@H](O/C=C/c1ccc(Cl)cc1)[S@](C)=O

Bonds of each atom but hydrogen, with their lengths:
C1: C2 1.332, H17 1.079, H18 1.082
C2: C1 1.332, C3 1.489, H19 1.082
C3: C2 1.489, O4 1.407, S14 1.851, H20 1.096
O4: C3 1.407, C5 1.363
C5: O4 1.363, C6 1.337, H21 1.080
C6: C5 1.337, C7 1.467, H22 1.083
C7: C6 1.467, C8 1.398, C13 1.399
C8: C7 1.398, C9 1.389, H23 1.081
C9: C8 1.389, C10 1.386, H24 1.080
C10: C9 1.386, Cl11 1.731, C12 1.390
Cl11: C10 1.731
C12: C10 1.390, C13 1.387, H25 1.079
C13: C7 1.399, C12 1.387, H26 1.081
S14: C3 1.851, C15 1.793, O16 1.482
C15: S14 1.793, H27 1.087, H28 1.088, H29 1.087
O16: S14 1.482

Angles: C1–C2–C3 124°, C2–C3–O4 115°, C2–C3–S14 111°, O4–C3–S14 105°, C3–O4–C5 118°, O4–C5–C6 127°, C5–C6–C7 123°, C6–C7–C8 119°, C6–C7–C13 123°, C8–C7–C13 118°, C7–C8–C9 121°, C8–C9–C10 119°, C9–C10–Cl11 120°, C9–C10–C12 121°, Cl11–C10–C12 119°, C10–C12–C13 119°, C7–C13–C12 121°, C3–S14–C15 97°, C3–S14–O16 105°, C15–S14–O16 107°

C3 [C@H]: H20, O4, S14 anticlockwise seen from C2
C5=C6 E: O4 and C7 on opposite sides

29
C=C[C@H](O/C=C/c1ccc(Cl)cc1)[S@](C)=O
C 1.821 -1.382 1.829
C 0.740 -2.128 1.606
C -0.633 -1.573 1.455
O -0.737 -0.179 1.611
C -0.572 0.595 0.501
C -0.093 0.206 -0.685
C 0.033 1.108 -1.835
C 0.993 0.833 -2.814
C 1.166 1.668 -3.910
C 0.366 2.793 -4.035
Cl 0.569 3.841 -5.398
C -0.608 3.085 -3.088
C -0.774 2.239 -2.001
S -1.792 -2.293 2.706
C -0.941 -1.690 4.164
O -1.575 -3.758 2.643
H 2.792 -1.839 1.942
H 1.757 -0.304 1.890
H 0.800 -3.207 1.547
H -1.084 -1.890 0.508
H -0.870 1.612 0.709
H 0.280 -0.802 -0.815
H 1.618 -0.043 -2.710
H 1.912 1.450 -4.660
H -1.236 3.953 -3.214
H -1.558 2.451 -1.288
H 0.055 -2.125 4.199
H -0.899 -0.604 4.124
H -1.531 -2.018 5.016

# C[S@](=O)CC#CO

Bonds of each atom but hydrogen, with their lengths:
C1: S2 1.795, H8 1.088, H9 1.088, H10 1.088
S2: C1 1.795, O3 1.481, C4 1.826
O3: S2 1.481
C4: S2 1.826, C5 1.452, H11 1.090, H12 1.089
C5: C4 1.452, C6 1.202
C6: C5 1.202, O7 1.311
O7: C6 1.311, H13 0.962

Angles: C1–S2–O3 107°, C1–S2–C4 96°, O3–S2–C4 106°, S2–C4–C5 112°, C4–C5–C6 176°, C5–C6–O7 176°

13
C[S@](=O)CC#CO
C 1.712 -0.581 0.359
S 0.590 0.156 1.550
O 0.650 -0.687 2.766
C -0.946 -0.332 0.692
C -1.094 0.336 -0.589
C -1.153 0.933 -1.631
O -1.193 1.506 -2.810
H 1.512 -1.650 0.317
H 1.574 -0.111 -0.612
H 2.720 -0.402 0.727
H -0.919 -1.418 0.604
H -1.742 -0.061 1.384
H -1.713 2.314 -2.757

# COCc1cc(CCl)[nH]n1

Bonds of each atom but hydrogen, with their lengths:
C1: O2 1.413, H11 1.093, H12 1.092, H13 1.085
O2: C1 1.413, C3 1.414
C3: O2 1.414, C4 1.495, H14 1.088, H15 1.095
C4: C3 1.495, C5 1.414, N10 1.329
C5: C4 1.414, C6 1.375, H16 1.075
C6: C5 1.375, C7 1.482, N9 1.353
C7: C6 1.482, Cl8 1.793, H17 1.085, H18 1.087
Cl8: C7 1.793
N9: C6 1.353, N10 1.344, H19 1.003
N10: C4 1.329, N9 1.344

Angles: C1–O2–C3 112°, O2–C3–C4 113°, C3–C4–C5 128°, C3–C4–N10 121°, C5–C4–N10 111°, C4–C5–C6 105°, C5–C6–C7 131°, C5–C6–N9 106°, C7–C6–N9 123°, C6–C7–Cl8 112°, C6–N9–N10 113°, C4–N10–N9 105°

19
COCc1cc(CCl)[nH]n1
C 1.343 -2.291 -1.201
O 1.635 -1.046 -1.802
C 0.465 -0.293 -2.052
C -0.191 0.180 -0.795
C 0.380 0.947 0.246
C -0.632 1.104 1.163
C -0.678 1.857 2.439
Cl -1.280 0.845 3.791
N -1.709 0.463 0.652
N -1.457 -0.125 -0.530
H 0.719 -2.903 -1.858
H 0.828 -2.164 -0.246
H 2.291 -2.792 -1.034
H 0.787 0.555 -2.653
H -0.263 -0.875 -2.627
H 1.386 1.320 0.313
H 0.316 2.199 2.706
H -1.350 2.709 2.384
H -2.592 0.307 1.102

# Cc1ccc(/C=C\C=C\N(C)C)cc1

Bonds of each atom but hydrogen, with their lengths:
C1: C2 1.502, H15 1.090, H16 1.090, H17 1.089
C2: C1 1.502, C3 1.395, C14 1.394
C3: C2 1.395, C4 1.388, H18 1.083
C4: C3 1.388, C5 1.399, H19 1.083
C5: C4 1.399, C6 1.469, C13 1.398
C6: C5 1.469, C7 1.350, H20 1.083
C7: C6 1.350, C8 1.447, H21 1.085
C8: C7 1.447, C9 1.351, H22 1.080
C9: C8 1.351, N10 1.377, H23 1.085
N10: C9 1.377, C11 1.449, C12 1.444
C11: N10 1.449, H24 1.089, H25 1.098, H26 1.088
C12: N10 1.444, H27 1.088, H28 1.098, H29 1.088
C13: C5 1.398, C14 1.390, H30 1.081
C14: C2 1.394, C13 1.390, H31 1.084

Angles: C1–C2–C3 121°, C1–C2–C14 121°, C3–C2–C14 118°, C2–C3–C4 121°, C3–C4–C5 121°, C4–C5–C6 120°, C4–C5–C13 118°, C6–C5–C13 123°, C5–C6–C7 127°, C6–C7–C8 127°, C7–C8–C9 121°, C8–C9–N10 127°, C9–N10–C11 116°, C9–N10–C12 117°, C11–N10–C12 115°, C5–C13–C14 121°, C2–C14–C13 121°

C6=C7 Z: C5 and C8 on the same side
C8=C9 E: C7 and N10 on opposite sides

31
Cc1ccc(/C=C\C=C\N(C)C)cc1
C 3.538 -0.909 -3.443
C 2.534 -0.089 -2.685
C 2.801 1.238 -2.346
C 1.884 1.990 -1.625
C 0.668 1.443 -1.201
C -0.277 2.275 -0.445
C -1.073 1.886 0.573
C -1.130 0.582 1.197
C -2.009 0.324 2.190
N -2.089 -0.826 2.944
C -3.411 -1.183 3.418
C -1.276 -1.944 2.528
C 0.391 0.122 -1.567
C 1.310 -0.627 -2.292
H 4.050 -0.308 -4.194
H 4.297 -1.314 -2.773
H 3.059 -1.748 -3.946
H 3.737 1.688 -2.652
H 2.114 3.019 -1.376
H -0.306 3.320 -0.728
H -1.722 2.642 1.003
H -0.423 -0.172 0.885
H -2.723 1.087 2.481
H -3.324 -1.902 4.231
H -4.032 -1.624 2.627
H -3.913 -0.295 3.796
H -1.382 -2.747 3.254
H -1.566 -2.321 1.538
H -0.230 -1.647 2.490
H -0.566 -0.311 -1.311
H 1.064 -1.645 -2.570